(CdS)8 clusters (±0.05 eV), calculated

| isomer | shape | neighbours per atom | relative energy (eV) |
| --- | --- | --- | --- |
| A | compact | 3.0 | 0.0 |
| B | compact | 3.0 | 0.6 |
| C | compact | 2.9 | 0.6 |
| D | compact | 2.8 | 0.7 |
| E | compact | 3.1 | 0.7 |
| F | compact | 2.8 | 0.7 |
| G | compact | 3.0 | 0.9 |

Isomer A (Å):
atom,x,y,z
S,-0.985,-3.443,2.365
Cd,-2.486,-1.306,2.395
Cd,0.525,-1.622,2.949
S,-1.173,0.156,3.836
Cd,-1.076,-2.750,-0.016
S,-3.264,-1.432,0.063
S,2.092,-0.054,1.882
S,0.774,-2.637,-1.577
Cd,1.989,-0.687,-0.455
Cd,-0.089,1.281,1.910
Cd,-2.380,0.594,-0.932
S,-1.157,2.561,0.151
Cd,0.172,-0.740,-3.022
S,-1.594,0.923,-3.262
S,2.208,0.788,-2.437
Cd,0.242,2.090,-1.815

Neighbours:
Cd: 8 with 3 S
S: 8 with 3 Cd

Isomer B (Å):
S (-0.53, -3.42, 1.68); Cd (-2.51, -1.91, 1.38); Cd (0.57, -1.27, 1.64); S (-1.48, 0.42, 1.30); Cd (-0.76, -2.99, -0.85); S (-3.14, -2.22, -1.00); S (2.43, 0.23, 1.30); S (1.15, -2.30, -2.17); Cd (2.33, -0.25, -1.12); Cd (0.74, 2.01, 0.93); Cd (-2.17, 0.12, -1.12); S (0.12, 3.97, -0.21); Cd (0.29, -0.35, -3.45); S (-1.60, 1.20, -3.21); S (2.23, 1.23, -3.07); Cd (0.30, 2.60, -2.17)

Neighbours:
Cd: 8 with 3 S
S: 6 with 3 Cd, 1 with 4 Cd, 1 with 2 Cd

Isomer C (Å):
S (-0.21, -3.18, 2.11); Cd (-2.11, -1.59, 1.75); Cd (1.20, -1.33, 1.83); S (-2.12, 0.82, 1.37); Cd (-0.58, -2.98, -0.51); S (-2.97, -2.42, -0.49); S (2.25, 0.69, 1.31); S (1.36, -2.29, -1.76); Cd (2.33, 0.08, -1.06); Cd (0.01, 2.02, 0.88); Cd (-2.42, 0.00, -1.00); S (0.12, 3.95, -0.49); Cd (0.28, -0.62, -3.25); S (-1.69, 0.83, -3.16); S (2.12, 1.12, -3.24); Cd (0.16, 2.46, -2.34)

Neighbours:
Cd: 7 with 3 S, 1 with 2 S
S: 7 with 3 Cd, 1 with 2 Cd


(MgF2)4 clusters (±0.05 eV)

isomer	shape	neighbours per atom	relative energy (eV)
A	long	2.7	0.0
B	compact	2.7	0.1
C	long	2.5	0.2
D	long	2.3	0.4
E	compact	2.7	0.5
F	compact	2.7	0.6
G	compact	2.8	0.6

Isomer A (Å):
F -0.136 -0.487 -1.093
F 1.700 1.254 -1.112
F -1.693 -1.182 1.332
F -1.411 1.692 -0.939
Mg 1.421 -0.165 0.029
Mg 0.061 1.315 -2.128
F 1.419 -1.625 1.153
Mg -1.412 0.235 0.188
F -0.015 1.467 -3.869
Mg -0.052 -1.247 2.344
F 0.030 -1.407 4.084
F 0.146 0.556 1.311

Neighbours:
F: 4 with 2 Mg, 2 with 3 Mg, 2 with 1 Mg
Mg: 4 with 4 F

Isomer B (Å):
F (0.61, 2.37, 1.21); F (0.43, 1.04, -2.05); F (-0.84, 0.59, 0.12); F (-0.23, -0.39, 2.39); Mg (0.20, -1.08, 0.74); Mg (-0.82, 1.41, 2.06); F (-2.18, 2.16, 2.86); F (-2.52, -0.14, -2.79); F (-0.41, -1.72, -0.88); Mg (0.98, 1.46, -0.34); Mg (-1.05, -0.18, -1.84); F (1.74, -0.14, 0.26)

Neighbours:
F: 5 with 2 Mg, 2 with 1 Mg, 1 with 4 Mg
Mg: 4 with 4 F

Isomer C (Å):
F 2.796 -1.315 2.822
F -0.048 0.125 2.308
F -1.749 -0.899 -2.073
F -2.812 1.147 0.125
F 0.026 0.660 -0.358
F -4.815 -1.127 -1.039
Mg -3.200 -0.471 -0.866
Mg 1.365 -1.034 1.865
F 0.968 -1.829 0.208
Mg -1.261 0.687 1.016
Mg -0.330 -1.104 -0.909
F -1.752 -1.122 0.440

Neighbours:
F: 5 with 2 Mg, 2 with 1 Mg, 1 with 3 Mg
Mg: 3 with 4 F, 1 with 3 F


(MgS)6 clusters (machine-learned potential, ±0.05 eV)

isomer: A, B, C, D, E, F, G
shape: compact, compact, round, compact, compact, long, flat
neighbours per atom: 3.0, 3.3, 3.0, 2.7, 2.7, 2.7, 2.7
relative energy (eV): 0.0, 0.3, 1.6, 2.2, 2.3, 3.3, 3.4

Isomer A (Å):
atom,x,y,z
Mg,-2.317,1.872,-0.684
Mg,0.412,0.571,1.376
S,-0.797,-1.087,2.547
S,-4.039,0.457,0.101
S,-0.205,2.504,0.165
Mg,-2.815,-1.155,1.320
S,1.540,-0.753,-0.339
S,-1.705,0.791,-2.787
S,-2.293,-2.800,-0.408
Mg,0.314,0.855,-1.561
Mg,-2.915,-0.866,-1.617
Mg,-0.182,-2.168,0.445

Neighbours:
Mg: 6 with 3 S
S: 6 with 3 Mg

Isomer B (Å):
S (-2.16, -2.48, 1.11); Mg (-1.23, -0.72, 2.41); S (-0.93, 0.23, -2.76); S (1.05, -2.18, -0.73); Mg (1.38, -0.09, 0.83); Mg (-1.30, -1.04, -0.69); Mg (0.17, -2.93, 1.31); S (-0.98, 1.04, 0.87); S (2.23, 1.34, -0.97); S (1.00, -1.36, 2.90); Mg (-0.09, 1.79, -1.17); Mg (1.31, -0.42, -2.27)

Neighbours:
Mg: 4 with 3 S, 2 with 4 S
S: 4 with 3 Mg, 2 with 4 Mg

Isomer C (Å):
Mg -2.288 2.546 -1.252
Mg 0.019 -0.245 0.882
S -2.357 4.064 0.434
Mg 1.093 2.131 -2.416
Mg -0.906 -0.054 -1.877
S -2.181 0.267 0.115
Mg -1.334 2.365 1.536
S -1.144 1.825 -3.241
S 0.736 1.437 2.333
Mg 2.044 1.921 0.373
S 1.346 -0.180 -1.100
S 2.523 3.444 -1.241

Neighbours:
Mg: 6 with 3 S
S: 2 with 2 Mg, 2 with 4 Mg, 2 with 3 Mg


(RbF)5 clusters (machine-learned potential, ±0.5 kcal/mol)

| isomer | shape | neighbours per atom | relative energy (kcal/mol) |
| --- | --- | --- | --- |
| A | compact | 3.0 | 0 |
| B | compact | 2.8 | 1 |
| C | compact | 2.8 | 2 |
| D | compact | 2.8 | 4 |
| E | compact | 3.2 | 6 |

Isomer A (Å):
Rb (-0.40, -1.06, 0.12); Rb (-1.19, 2.12, -1.92); F (1.77, -2.14, -0.76); Rb (4.15, -1.76, -0.31); F (0.25, 1.47, 0.20); F (1.14, 2.35, -2.90); F (-1.05, -0.39, -2.25); Rb (2.47, 2.51, -0.72); F (3.83, 0.42, -1.40); Rb (1.55, -0.29, -2.85)

Neighbours:
F: 5 with 3 Rb
Rb: 3 with 3 F, 1 with 2 F, 1 with 4 F

Isomer B (Å):
Rb 1.214 -2.224 -0.996
F -0.390 -0.064 3.291
F 2.048 -0.185 0.443
F -1.321 -2.191 -0.587
Rb -1.859 -0.352 1.235
F 0.701 -0.536 -2.879
Rb 1.003 1.485 -1.301
Rb -1.857 -0.662 -2.596
Rb 2.002 0.033 2.957
F -1.514 1.216 -0.863

Neighbours:
F: 4 with 3 Rb, 1 with 2 Rb
Rb: 4 with 3 F, 1 with 2 F

Isomer C (Å):
Rb -0.122 -2.505 -2.120
Rb 0.773 1.764 -0.659
F -0.969 -0.463 3.011
F 1.798 0.750 1.494
F -0.731 -0.145 -1.593
Rb 0.095 1.859 3.127
F 0.246 -3.062 0.210
Rb 1.139 -1.716 2.165
F -1.143 2.352 0.945
Rb -2.099 -0.063 0.705

Neighbours:
F: 4 with 3 Rb, 1 with 2 Rb
Rb: 4 with 3 F, 1 with 2 F